# Bonds broken and formed, computed (isolated molecules, 298.15 K, bond dissociation enthalpies in kcal/mol, machine-learned potential, ±0.5 kcal/mol)

Sc1ccnc(-c2ccccc2)c1 + [H][H] → Sc1ccncc1 + c1ccccc1: ΔH -1.6 kcal/mol
  broken: C-C in Sc1ccnc(-c2ccccc2)c1 114.2, H-H in [H][H] 104.1
  formed: C-H in Sc1ccncc1 107.3, C-H in c1ccccc1 112.6

CC#CCSSC + ClCl → Cl + CC#CC(Cl)SSC: ΔH -26.3 kcal/mol
  broken: H-C in CC#CCSSC 84.8, Cl-Cl in ClCl 57.8
  formed: H-Cl in Cl 103.0, C-Cl in CC#CC(Cl)SSC 65.9

CSC(=O)CC=O + CCl → CSC(=O)CC(C)=O + Cl: ΔH -15.0 kcal/mol
  broken: C-H in CSC(=O)CC=O 90.1, C-Cl in CCl 83.6
  formed: C-C in CSC(=O)CC(C)=O 85.7, H-Cl in Cl 103.0